Bonds broken and formed, computed (gas phase, 298.15 K, bond dissociation enthalpies in kJ/mol, machine-learned potential, ±2 kJ/mol)

C#CN1CCN(NC(C)=O)CC1 + hydrogen, [H][H] → acetamide, CC(N)=O + C#CN1CCNCC1: ΔH -129 kJ/mol
  broken: N-N in C#CN1CCN(NC(C)=O)CC1 299, H-H in hydrogen, [H][H] 435
  formed: N-H in acetamide, CC(N)=O 467, N-H in C#CN1CCNCC1 396

C#CN1CCN(S)CC1 + chloromethane, CCl → methane, C + C#CN1CCN(S)C(Cl)C1: ΔH -37 kJ/mol
  broken: H-C in C#CN1CCN(S)CC1 397, C-Cl in chloromethane, CCl 350
  formed: H-C in methane, C 438, C-Cl in C#CN1CCN(S)C(Cl)C1 346